Tautomers, computed (gas phase, 298.15 K, ±0.4 kcal/mol)

tautomer A	tautomer B	ΔH (A to B) (kcal/mol)	ΔG (A to B) (kcal/mol)
CC(Cl)CC=C(O)O	CC(Cl)CCC(=O)O	-24.6	-24.9
CC(Cl)CC=C(N)O	CC(Cl)CCC(N)=O	-23.6	-24.2
CC(Cl)CCC(=N)O	CC(Cl)CCC(N)=O	-13.0	-13.4
CC(F)CC=CO	CC(F)CCC=O	-7.8	-8.5